**Electron affinities of radicals, computed (isolated molecules, 298.15 K, ±1.8 kJ/mol)**

{"radical": "N#C[CH]CCC#N", "anion": "N#C[CH-]CCC#N", "electron_affinity_kj_per_mol": 188.8}